# Conformers, computed (gas phase, atoms numbered as in the SMILES, hydrogens last, ±0.1 kcal/mol)

## C/C(=C(\B(O)O)C(C)(C)C)c1nnns1

| conformer | shape | ΔE (kcal/mol) |
| --- | --- | --- |
| 1 | C2-C3-B4-O5 -79°; C3-B4-O5-H19 0°; C3-B4-O6-H20 178°; C2-C3-C7-C8 156°; C1-C2-C11-N12 -103° | 0.00 |
| 2 | C2-C3-B4-O5 94°; C3-B4-O5-H19 -3°; C3-B4-O6-H20 -1°; C2-C3-C7-C8 -86°; C1-C2-C11-N12 -107° | 1.16 |
| 3 | C2-C3-B4-O5 98°; C3-B4-O5-H19 -3°; C3-B4-O6-H20 0°; C2-C3-C7-C8 31°; C1-C2-C11-N12 78° | 1.70 |
| 4 | C2-C3-B4-O5 -79°; C3-B4-O5-H19 -179°; C3-B4-O6-H20 179°; C2-C3-C7-C8 -85°; C1-C2-C11-N12 -106° | 3.09 |

## C1C[C@@H]2CCC[C@@H]2C1

| conformer | shape | ΔE (kcal/mol) |
| --- | --- | --- |
| 1 | differs in other angles | 0.00 |
| 2 | differs in other angles | 1.36 |
| 3 | differs in other angles | 1.57 |

## C[C@H]1S[C@H](C(=O)Nc2cccc(C=O)c2F)C[C@H]1O

| conformer | shape | ΔE (kcal/mol) |
| --- | --- | --- |
| 1 | S3-C4-C5-O6 165°; C4-C5-N7-C8 -177°; C5-N7-C8-C9 3°; C11-C12-C13-O14 0°; C17-C18-O19-H33 71° | 0.00 |
| 2 | S3-C4-C5-O6 -91°; C4-C5-N7-C8 -175°; C5-N7-C8-C9 0°; C11-C12-C13-O14 -1°; C17-C18-O19-H33 72° | 1.08 |
| 3 | S3-C4-C5-O6 162°; C4-C5-N7-C8 -174°; C5-N7-C8-C9 -4°; C11-C12-C13-O14 179°; C17-C18-O19-H33 71° | 1.68 |
| 4 | S3-C4-C5-O6 -101°; C4-C5-N7-C8 -174°; C5-N7-C8-C9 -5°; C11-C12-C13-O14 0°; C17-C18-O19-H33 178° | 1.96 |

## C[C@H]1S[C@H](C(=O)Nc2cccc(C=O)c2F)C[C@@H]1O

| conformer | shape | ΔE (kcal/mol) |
| --- | --- | --- |
| 1 | S3-C4-C5-O6 -91°; C4-C5-N7-C8 -175°; C5-N7-C8-C9 -1°; C11-C12-C13-O14 0°; C17-C18-O19-H33 -26°; hydrogen bond O19-H···O6 1.85 Å | 0.00 |
| 2 | S3-C4-C5-O6 -93°; C4-C5-N7-C8 -172°; C5-N7-C8-C9 -5°; C11-C12-C13-O14 0°; C17-C18-O19-H33 -25°; hydrogen bond O19-H···O6 1.85 Å | 0.02 |
| 3 | S3-C4-C5-O6 112°; C4-C5-N7-C8 177°; C5-N7-C8-C9 5°; C11-C12-C13-O14 -1°; C17-C18-O19-H33 -169°; hydrogen bond N7-H···O19 1.91 Å | 1.20 |
| 4 | S3-C4-C5-O6 -90°; C4-C5-N7-C8 -174°; C5-N7-C8-C9 -1°; C11-C12-C13-O14 -179°; C17-C18-O19-H33 -26°; hydrogen bond O19-H···O6 1.85 Å | 1.60 |
| 5 | S3-C4-C5-O6 162°; C4-C5-N7-C8 -177°; C5-N7-C8-C9 2°; C11-C12-C13-O14 0°; C17-C18-O19-H33 70° | 1.73 |